# Acidities (computed, isolated molecules, 298.15 K, from a machine-learned potential, ±0.02 eV)

## O=CC=CC[N+](=O)[O-]

ion formed: atom, deprotonation enthalpy (eV)
O=CC=C[CH-][N+](=O)[O-]: C, 13.981

## O=CCC=CC(=O)O

O=C[CH-]C=CC(=O)O: C, 14.483
O=CCC=CC(=O)[O-]: O, 14.593

## O=CCC=CC1CC1

O=C[CH-]C=CC1CC1: C, 15.176